# Calculated vibrations (gas phase, harmonic)

## CS(=O)(=O)/C=N\OC(=O)Cc1ccc(N)cc1, C10H12N2O4S

Harmonic vibrations (cm^-1): 26, 36, 47, 53, 83, 99, 139, 156, 205, 222, 225, 261, 284, 296, 340, 351, 372, 398, 416, 429, 467, 492, 528, 550, 578, 607, 637, 651, 684, 720, 741, 800, 826, 833, 840, 862, 870, 936, 950, 959, 967, 973, 982, 988, 1034, 1092, 1140, 1148, 1178, 1202, 1231, 1233, 1284, 1308, 1333, 1342, 1350, 1360, 1386, 1450, 1460, 1468, 1474, 1561, 1633, 1640, 1658, 1675, 1856, 3059, 3059, 3128, 3161, 3167, 3176, 3184, 3189, 3194, 3200, 3567, 3669
Zero-point energy: 575.0 kJ/mol
Entropy at 298.15 K (vibrations below 60 cm^-1 counted as 60): 546.1 J/(mol K)
Rotational constants (GHz): 0.532, 0.384, 0.255

## CN(C)CC(C)(C)[C@@H](Oc1nnon1)OC(F)(F)F, C9H15F3N4O3

Harmonic vibrations (cm^-1): 20, 27, 37, 42, 56, 80, 98, 118, 177, 190, 202, 223, 240, 246, 253, 276, 298, 308, 310, 342, 370, 382, 436, 444, 457, 494, 507, 537, 592, 632, 641, 667, 686, 755, 757, 808, 826, 872, 901, 925, 932, 946, 967, 1012, 1031, 1049, 1053, 1068, 1077, 1108, 1112, 1123, 1162, 1188, 1214, 1236, 1258, 1285, 1288, 1303, 1308, 1333, 1356, 1393, 1397, 1408, 1428, 1440, 1446, 1471, 1492, 1492, 1496, 1502, 1503, 1506, 1512, 1515, 1520, 1531, 1630, 2949, 2954, 2984, 3038, 3044, 3082, 3085, 3088, 3117, 3121, 3123, 3133, 3136, 3138, 3143
Zero-point energy: 690.6 kJ/mol
Entropy at 298.15 K (vibrations below 60 cm^-1 counted as 60): 590.9 J/(mol K)
Rotational constants (GHz): 0.474, 0.300, 0.246

## CC(C)c1cccc(NCN)c1, C10H16N2

Harmonic vibrations (cm^-1): 28, 56, 87, 130, 170, 221, 233, 238, 264, 281, 322, 345, 395, 461, 467, 495, 542, 573, 612, 646, 714, 723, 796, 840, 868, 876, 885, 918, 932, 973, 982, 983, 1012, 1068, 1082, 1105, 1123, 1141, 1177, 1187, 1222, 1230, 1289, 1326, 1351, 1354, 1369, 1400, 1402, 1404, 1421, 1471, 1492, 1497, 1508, 1509, 1513, 1516, 1549, 1641, 1656, 1670, 3031, 3032, 3034, 3078, 3105, 3110, 3115, 3117, 3126, 3167, 3176, 3181, 3196, 3506, 3591, 3594
Zero-point energy: 651.4 kJ/mol
Entropy at 298.15 K (vibrations below 60 cm^-1 counted as 60): 458.1 J/(mol K)
Rotational constants (GHz): 1.434, 0.570, 0.468

## O=C(/C=C\[C@@H](O)c1ccco1)c1ccco1, C12H10O4

Harmonic vibrations (cm^-1): 21, 42, 54, 80, 95, 131, 165, 185, 210, 267, 325, 349, 437, 464, 499, 518, 605, 609, 618, 630, 646, 720, 741, 766, 773, 813, 832, 859, 869, 882, 898, 899, 909, 921, 963, 1001, 1019, 1024, 1034, 1060, 1096, 1117, 1122, 1175, 1190, 1233, 1241, 1244, 1263, 1287, 1302, 1333, 1410, 1424, 1432, 1455, 1513, 1557, 1616, 1655, 1657, 1700, 2997, 3170, 3204, 3262, 3265, 3278, 3283, 3291, 3293, 3719
Zero-point energy: 518.7 kJ/mol
Entropy at 298.15 K (vibrations below 60 cm^-1 counted as 60): 493.1 J/(mol K)
Rotational constants (GHz): 1.859, 0.210, 0.196

## CCOc1cccc2nnncc12, C9H9N3O

Harmonic vibrations (cm^-1): 60, 109, 129, 131, 178, 247, 267, 296, 337, 398, 453, 465, 517, 552, 589, 653, 688, 756, 772, 822, 834, 846, 879, 894, 898, 963, 969, 996, 1062, 1089, 1133, 1152, 1174, 1189, 1210, 1274, 1296, 1313, 1318, 1368, 1405, 1417, 1435, 1486, 1495, 1502, 1510, 1532, 1580, 1637, 1662, 3023, 3056, 3069, 3138, 3143, 3194, 3195, 3222, 3226
Zero-point energy: 449.8 kJ/mol
Entropy at 298.15 K (vibrations below 60 cm^-1 counted as 60): 425.9 J/(mol K)
Rotational constants (GHz): 1.476, 0.592, 0.425

## CCOc1cc(N[C@@H]2COCCc3ccnnc32)cc(C(=O)O)c1, C17H19N3O4

Harmonic vibrations (cm^-1): 21, 28, 43, 49, 66, 78, 108, 111, 122, 137, 149, 170, 191, 228, 243, 262, 264, 296, 314, 323, 366, 369, 401, 430, 434, 464, 494, 500, 524, 552, 577, 598, 609, 616, 630, 645, 656, 691, 695, 713, 781, 782, 819, 825, 833, 848, 864, 866, 877, 885, 900, 935, 960, 976, 988, 1005, 1008, 1039, 1055, 1072, 1085, 1097, 1129, 1138, 1146, 1151, 1169, 1189, 1197, 1212, 1225, 1236, 1240, 1270, 1275, 1292, 1308, 1311, 1335, 1338, 1358, 1366, 1373, 1396, 1402, 1407, 1412, 1420, 1433, 1463, 1478, 1492, 1494, 1496, 1510, 1510, 1512, 1531, 1545, 1604, 1640, 1645, 1661, 1793, 2942, 2999, 3008, 3021, 3042, 3052, 3065, 3096, 3114, 3120, 3133, 3138, 3185, 3201, 3206, 3210, 3243, 3548, 3781
Zero-point energy: 914.4 kJ/mol
Entropy at 298.15 K (vibrations below 60 cm^-1 counted as 60): 634.4 J/(mol K)
Rotational constants (GHz): 0.355, 0.123, 0.096